Enthalpies of isomers of C5H7NO4S, calculated (gas phase, 298.15 K, from a machine-learned potential, ±0.2 kcal/mol):

isomer: enthalpy above the lowest of these (kcal/mol)
O=C(O)[C@@H]1CSC[C@@H]1[N+](=O)[O-]: 0.7
O=C(O)[C@@H]1CSC[C@H]1[N+](=O)[O-]: 0.0